Conformers (calculated, isolated molecules, atoms numbered as in the SMILES, hydrogens last, from a machine-learned potential, ±0.1 kcal/mol)

Cc1ccc(CSSCP(C)C)cc1

conformer,shape,relative energy (kcal/mol)
1,C4-C5-C6-S7 74°; C5-C6-S7-S8 58°; C6-S7-S8-C9 -90°; S7-S8-C9-P10 178°; S8-C9-P10-C11 -53°,0.00
2,C4-C5-C6-S7 104°; C5-C6-S7-S8 -59°; C6-S7-S8-C9 89°; S7-S8-C9-P10 177°; S8-C9-P10-C11 78°,0.66
3,C4-C5-C6-S7 77°; C5-C6-S7-S8 57°; C6-S7-S8-C9 -88°; S7-S8-C9-P10 168°; S8-C9-P10-C11 79°,0.71
4,C4-C5-C6-S7 76°; C5-C6-S7-S8 60°; C6-S7-S8-C9 -89°; S7-S8-C9-P10 -93°; S8-C9-P10-C11 -53°,0.72
5,C4-C5-C6-S7 -73°; C5-C6-S7-S8 -57°; C6-S7-S8-C9 88°; S7-S8-C9-P10 172°; S8-C9-P10-C11 177°,0.84

O/C(=C/c1ccco1)CF

conformer,shape,relative energy (kcal/mol)
1,H11-O1-C2-C3 180°; C2-C3-C4-C5 180°; O1-C2-C9-F10 1°,0.00
2,H11-O1-C2-C3 -164°; C2-C3-C4-C5 27°; O1-C2-C9-F10 -32°,0.82
3,H11-O1-C2-C3 4°; C2-C3-C4-C5 30°; O1-C2-C9-F10 92°,1.58
4,H11-O1-C2-C3 7°; C2-C3-C4-C5 -177°; O1-C2-C9-F10 74°,2.33
5,H11-O1-C2-C3 3°; C2-C3-C4-C5 -37°; O1-C2-C9-F10 52°,3.15